Proton affinities, calculated (isolated molecules, 298.15 K, from a machine-learned potential, ±1.9 kJ/mol)

**N=C(N)CC1CCC1**

| ion formed | atom | proton affinity (kJ/mol) |
| --- | --- | --- |
| NC(=[NH2+])CC1CCC1 | N | 993.8 |

**N=C(N)CCCO**

| ion formed | atom | proton affinity (kJ/mol) |
| --- | --- | --- |
| NC(=[NH2+])CCCO | N | 1014.3 |

**N=C(N)CCN**

| ion formed | atom | proton affinity (kJ/mol) |
| --- | --- | --- |
| NCCC(N)=[NH2+] | N | 1015.0 |
| N=C(N)CC[NH3+] | N | 988.6 |

**N=C(N)CCl**

| ion formed | atom | proton affinity (kJ/mol) |
| --- | --- | --- |
| NC(=[NH2+])CCl | N | 949.7 |

**N=C(N)CN**

| ion formed | atom | proton affinity (kJ/mol) |
| --- | --- | --- |
| NCC(N)=[NH2+] | N | 998.6 |
| N=C(N)C[NH3+] | N | 949.2 |

**N=C(N)COC(F)(F)F**

| ion formed | atom | proton affinity (kJ/mol) |
| --- | --- | --- |
| NC(=[NH2+])COC(F)(F)F | N | 942.9 |

**N=C(N)COc1ccccc1**

| ion formed | atom | proton affinity (kJ/mol) |
| --- | --- | --- |
| NC(=[NH2+])COc1ccccc1 | N | 974.1 |

**N=C(N)Cc1ccco1**

| ion formed | atom | proton affinity (kJ/mol) |
| --- | --- | --- |
| NC(=[NH2+])Cc1ccco1 | N | 986.7 |